Conformers of COCN[C@@H]1CC[C@@H](B(O)O)[C@H](C)[C@@H]1N(C)c1ncc[nH]1 (computed, gas phase, atoms numbered as in the SMILES, hydrogens last, machine-learned potential, ±0.1 kcal/mol)

conformer  shape                                                                                                                                                                            relative energy (kcal/mol)
1          C1-O2-C3-N4 -174°; O2-C3-N4-C5 57°; C3-N4-C5-C6 -167°; C7-C8-B9-O10 -90°; C8-B9-O10-H34 176°; N4 on C5 equatorial; B9 on C8 equatorial; C13 on C12 equatorial; N15 on C14 axial  0.00
2          C1-O2-C3-N4 -78°; O2-C3-N4-C5 -65°; C3-N4-C5-C6 -87°; C7-C8-B9-O10 166°; C8-B9-O10-H34 -179°; N4 on C5 axial; B9 on C8 axial; C13 on C12 axial; N15 on C14 equatorial            3.36
3          C1-O2-C3-N4 -65°; O2-C3-N4-C5 160°; C3-N4-C5-C6 -170°; C7-C8-B9-O10 -101°; C8-B9-O10-H34 -3°; N4 on C5 equatorial; B9 on C8 equatorial; C13 on C12 equatorial; N15 on C14 axial  4.76
4          C1-O2-C3-N4 -66°; O2-C3-N4-C5 -80°; C3-N4-C5-C6 -72°; C7-C8-B9-O10 57°; C8-B9-O10-H34 -3°; N4 on C5 equatorial; B9 on C8 equatorial; C13 on C12 equatorial; N15 on C14 axial     6.14